## Bond dissociation enthalpies (calculated, isolated molecules, 298.15 K, some bonds left out, ±2 kJ/mol)

### CSCC=CC(=O)CC(=O)O

bond: radicals formed, bond dissociation enthalpy (kJ/mol)
C-S: [CH3] + O=C(O)CC(=O)C=CC[S], 316
C-S: C[S] + [CH2]C=CC(=O)CC(=O)O, 238
C-C: [CH2]SC + [CH]=CC(=O)CC(=O)O, 400
C-C: [CH]=CCSC + O=[C]CC(=O)O, 413
C-C: CSCC=C[C]=O + [CH2]C(=O)O, 328
C-C: [CH2]C(=O)C=CCSC + O=[C]O, 360
C-O: CSCC=CC(=O)C[C]=O + [OH], 465
C-H: [CH2]SCC=CC(=O)CC(=O)O + [H], 398
C-H: CS[CH]C=CC(=O)CC(=O)O + [H], 324
C-H: CSC[C]=CC(=O)CC(=O)O + [H], 454
C-H: CSCC=[C]C(=O)CC(=O)O + [H], 465
C-H: CSCC=CC(=O)[CH]C(=O)O + [H], 387
O-H: CSCC=CC(=O)CC([O])=O + [H], 462

### CC#Cc1ccc(-c2ccc(OC)cc2)s1

C-C: [CH3] + [C]#Cc1ccc(-c2ccc(OC)cc2)s1, 486
C-C: [C]#CC + COc1ccc(-c2cc[c]s2)cc1, 605
C-C: CC#Cc1cc[c]s1 + COc1cc[c]cc1, 520
C-O: CC#Cc1ccc(-c2cc[c]cc2)s1 + C[O], 427
C-O: CC#Cc1ccc(-c2ccc([O])cc2)s1 + [CH3], 254
C-H: [CH2]C#Cc1ccc(-c2ccc(OC)cc2)s1 + [H], 363
C-H: CC#Cc1[c]cc(-c2ccc(OC)cc2)s1 + [H], 486
C-H: CC#Cc1c[c]c(-c2ccc(OC)cc2)s1 + [H], 481
C-H: CC#Cc1ccc(-c2[c]cc(OC)cc2)s1 + [H], 470
C-H: CC#Cc1ccc(-c2c[c]c(OC)cc2)s1 + [H], 471
C-H: [CH2]Oc1ccc(-c2ccc(C#CC)s2)cc1 + [H], 408

### C=CC(OCC=CF)C(=O)OC

C-C: [CH]=C + COC(=O)[CH]OCC=CF, 372
C-O: C=C[CH]C(=O)OC + [O]CC=CF, 274
C-O: C=CC([O])C(=O)OC + [CH2]C=CF, 303
C-C: [CH2]OC(C=C)C(=O)OC + [CH]=CF, 426
C-F: [CH]=CCOC(C=C)C(=O)OC + [F], 517
C-C: C=C[CH]OCC=CF + CO[C]=O, 303
C-O: C=CC([C]=O)OCC=CF + C[O], 417
C-H: [CH]=CC(OCC=CF)C(=O)OC + [H], 468
C-H: C=[C]C(OCC=CF)C(=O)OC + [H], 462
C-H: C=C[C](OCC=CF)C(=O)OC + [H], 326
C-H: C=CC(O[CH]C=CF)C(=O)OC + [H], 346
C-H: C=CC(OC[C]=CF)C(=O)OC + [H], 472
C-H: C=CC(OCC=[C]F)C(=O)OC + [H], 470
C-H: [CH2]OC(=O)C(C=C)OCC=CF + [H], 417

### CC(C)c1cncc(C2CC2)c1

C-C: [CH3] + C[CH]c1cncc(C2CC2)c1, 321
C-C: C[CH]C + [c]1cncc(C2CC2)c1, 424
C-C: CC(C)c1c[c]cnc1 + [CH]1CC1, 473
C-H: [CH2]C(C)c1cncc(C2CC2)c1 + [H], 425
C-H: C[C](C)c1cncc(C2CC2)c1 + [H], 365
C-H: CC(C)c1[c]ncc(C2CC2)c1 + [H], 446
C-H: CC(C)c1cn[c]c(C2CC2)c1 + [H], 444
C-H: CC(C)c1cncc([C]2CC2)c1 + [H], 411
C-H: CC(C)c1cncc(C2[CH]C2)c1 + [H], 453
C-H: CC(C)c1[c]c(C2CC2)cnc1 + [H], 464